**Calculated bond dissociation enthalpy by substituent (gas phase, 298.15 K, ±2 kJ/mol)**

substituent: molecule | product | bond dissociation enthalpy (kJ/mol)
dimethylamino: CC#Cc1ccc(N(C)C)cc1 | CC#Cc1c[c]c(N(C)C)cc1 + [H] | 465.4
cyclopropyl: CC#Cc1ccc(C2CC2)cc1 | CC#Cc1c[c]c(C2CC2)cc1 + [H] | 469.0
methyl: CC#Cc1ccc(C)cc1 | CC#Cc1c[c]c(C)cc1 + [H] | 471.0
amino: CC#Cc1ccc(N)cc1 | CC#Cc1c[c]c(N)cc1 + [H] | 473.7
carboxy: CC#Cc1ccc(C(=O)O)cc1 | CC#Cc1c[c]c(C(=O)O)cc1 + [H] | 481.0